Conformers (calculated, gas phase, atoms numbered as in the SMILES, hydrogens last, machine-learned potential, ±0.004 eV)

**CP(C)c1ccc(CC(=O)O)[nH]1**

conformer	shape	relative energy (eV)
1	C1-P2-C4-C5 -53°; C6-C7-C8-C9 -145°; C7-C8-C9-O10 -35°; C8-C9-O11-H23 177°; hydrogen bond N12-H···O10 2.21 Å	0.000
2	C1-P2-C4-C5 -38°; C6-C7-C8-C9 -144°; C7-C8-C9-O10 -35°; C8-C9-O11-H23 177°; hydrogen bond N12-H···O10 2.22 Å	0.003
3	C1-P2-C4-C5 -50°; C6-C7-C8-C9 -180°; C7-C8-C9-O10 0°; C8-C9-O11-H23 180°; hydrogen bond N12-H···O10 2.07 Å	0.021
4	C1-P2-C4-C5 49°; C6-C7-C8-C9 123°; C7-C8-C9-O10 -114°; C8-C9-O11-H23 -179°	0.043

**BrCn1nncc1CSc1cnsc1**

conformer	shape	relative energy (eV)
1	Br1-C2-N3-N4 104°; C6-C7-C8-S9 107°; C7-C8-S9-C10 -58°; C8-S9-C10-C11 -94°	0.000
2	Br1-C2-N3-N4 -103°; C6-C7-C8-S9 -78°; C7-C8-S9-C10 -59°; C8-S9-C10-C11 -93°	0.005
3	Br1-C2-N3-N4 104°; C6-C7-C8-S9 110°; C7-C8-S9-C10 -58°; C8-S9-C10-C11 81°	0.021
4	Br1-C2-N3-N4 -102°; C6-C7-C8-S9 -80°; C7-C8-S9-C10 -62°; C8-S9-C10-C11 82°	0.028
5	Br1-C2-N3-N4 -78°; C6-C7-C8-S9 110°; C7-C8-S9-C10 -55°; C8-S9-C10-C11 -90°	0.071

**Cc1ccc([C@H]2CCOC2=O)cc1**

conformer	shape	relative energy (eV)
1	C4-C5-C6-C7 -80°	0.000
2	C4-C5-C6-C7 -99°	0.012

**C=CC[C@H](Cl)CCC#CC**

conformer	shape	relative energy (eV)
1	C1-C2-C3-C4 -117°; C2-C3-C4-Cl5 -62°; C3-C4-C6-C7 -174°; C4-C6-C7-C8 61°	0.000
2	C1-C2-C3-C4 123°; C2-C3-C4-Cl5 -63°; C3-C4-C6-C7 -174°; C4-C6-C7-C8 61°	0.016
3	C1-C2-C3-C4 9°; C2-C3-C4-Cl5 -166°; C3-C4-C6-C7 -169°; C4-C6-C7-C8 61°	0.027
4	C1-C2-C3-C4 -118°; C2-C3-C4-Cl5 -63°; C3-C4-C6-C7 -176°; C4-C6-C7-C8 175°	0.032
5	C1-C2-C3-C4 -120°; C2-C3-C4-Cl5 -172°; C3-C4-C6-C7 -176°; C4-C6-C7-C8 176°	0.035

**CC(=O)c1cc(CNc2ccccc2)c2ncnnc2c1**

conformer	shape	relative energy (eV)
1	C1-C2-C4-C5 -179°; C5-C6-C7-N8 117°; C6-C7-N8-C9 -59°; C7-N8-C9-C10 -31°	0.000
2	C1-C2-C4-C5 1°; C5-C6-C7-N8 -1°; C6-C7-N8-C9 -85°; C7-N8-C9-C10 18°	0.055
3	C1-C2-C4-C5 -179°; C5-C6-C7-N8 52°; C6-C7-N8-C9 59°; C7-N8-C9-C10 25°	0.068

**BrC[C@H](Br)C1CCC1**

conformer	shape	relative energy (eV)
1	Br1-C2-C3-Br4 -172°; C2-C3-C5-C6 61°	0.000
2	Br1-C2-C3-Br4 -69°; C2-C3-C5-C6 -173°	0.047
3	Br1-C2-C3-Br4 -171°; C2-C3-C5-C6 67°	0.047
4	Br1-C2-C3-Br4 -67°; C2-C3-C5-C6 174°	0.089
5	Br1-C2-C3-Br4 -70°; C2-C3-C5-C6 -75°	0.096